## Calculated electron affinities of radicals (isolated molecules, 298.15 K, from a machine-learned potential, ±0.5 kcal/mol)

{"radical": "[C]#CCC(C=C)S(C)=O", "anion": "[C-]#CCC(C=C)S(C)=O", "electron_affinity_kcal_per_mol": 76.9}
{"radical": "C#CC[C](C=C)S(C)=O", "anion": "C#CC[C-](C=C)S(C)=O", "electron_affinity_kcal_per_mol": 41.9}
{"radical": "C#CCC(C=C)S([CH2])=O", "anion": "C#CCC(C=C)S([CH2-])=O", "electron_affinity_kcal_per_mol": 45.7}
{"radical": "C=C[C](Br)S(C)=O", "anion": "C=C[C-](Br)S(C)=O", "electron_affinity_kcal_per_mol": 46.0}
{"radical": "[CH2]S(=O)C(Br)C=C", "anion": "C=CC(Br)S([CH2-])=O", "electron_affinity_kcal_per_mol": 49.1}
{"radical": "C=C[C](C#CC)S(C)=O", "anion": "C=C[C-](C#CC)S(C)=O", "electron_affinity_kcal_per_mol": 41.3}
{"radical": "C=C[C](C#N)S(C)=O", "anion": "C=C[C-](C#N)S(C)=O", "electron_affinity_kcal_per_mol": 58.8}